**Conformers, computed (gas phase, atoms numbered as in the SMILES, hydrogens last, ±0.004 eV)**

O=S(=O)(Nc1ccccn1)c1ccc(/C=N/O)c(NO)c1

conformer,shape,relative energy (eV)
1,O1-S2-N4-C5 168°; S2-N4-C5-C6 47°; O1-S2-C11-C12 -29°; C13-C14-C15-N16 -177°; C15-N16-O17-H30 178°; hydrogen bond N19-H···N16 2.02 Å,0.000
2,O1-S2-N4-C5 -172°; S2-N4-C5-C6 -49°; O1-S2-C11-C12 -157°; C13-C14-C15-N16 -177°; C15-N16-O17-H30 178°; hydrogen bond N19-H···N16 2.02 Å,0.007
3,O1-S2-N4-C5 -172°; S2-N4-C5-C6 -45°; O1-S2-C11-C12 -153°; C13-C14-C15-N16 -177°; C15-N16-O17-H30 178°; hydrogen bond N19-H···N16 2.02 Å,0.008
4,O1-S2-N4-C5 -171°; S2-N4-C5-C6 -50°; O1-S2-C11-C12 -153°; C13-C14-C15-N16 -177°; C15-N16-O17-H30 178°; hydrogen bond N19-H···N16 2.02 Å,0.009
5,O1-S2-N4-C5 56°; S2-N4-C5-C6 -50°; O1-S2-C11-C12 157°; C13-C14-C15-N16 -177°; C15-N16-O17-H30 178°; hydrogen bond N19-H···N16 2.02 Å,0.015

O=S(=O)(Nc1ccccn1)c1ccc(/C=N\O)c(NO)c1

conformer,shape,relative energy (eV)
1,O1-S2-N4-C5 -60°; S2-N4-C5-C6 46°; O1-S2-C11-C12 -163°; C13-C14-C15-N16 -132°; C15-N16-O17-H30 177°; hydrogen bond N19-H···O17 1.92 Å,0.000
2,O1-S2-N4-C5 -57°; S2-N4-C5-C6 49°; O1-S2-C11-C12 20°; C13-C14-C15-N16 132°; C15-N16-O17-H30 -177°; hydrogen bond N19-H···O17 1.92 Å,0.009
3,O1-S2-N4-C5 -55°; S2-N4-C5-C6 45°; O1-S2-C11-C12 -158°; C13-C14-C15-N16 131°; C15-N16-O17-H30 -177°; hydrogen bond N19-H···O17 1.92 Å,0.015
4,O1-S2-N4-C5 -59°; S2-N4-C5-C6 46°; O1-S2-C11-C12 -161°; C13-C14-C15-N16 -40°; C15-N16-O17-H30 -177°,0.075
5,O1-S2-N4-C5 -169°; S2-N4-C5-C6 -45°; O1-S2-C11-C12 -148°; C13-C14-C15-N16 39°; C15-N16-O17-H30 177°,0.090

O=S(=O)(Nc1ccccn1)c1ccccc1C(F)(F)F

conformer,shape,relative energy (eV)
1,O1-S2-N4-C5 174°; S2-N4-C5-C6 52°; O1-S2-C11-C12 145°; C15-C16-C17-F18 15°,0.000
2,O1-S2-N4-C5 -49°; S2-N4-C5-C6 13°; O1-S2-C11-C12 -19°; C15-C16-C17-F18 -142°,0.064
3,O1-S2-N4-C5 -55°; S2-N4-C5-C6 39°; O1-S2-C11-C12 136°; C15-C16-C17-F18 19°,0.102
4,O1-S2-N4-C5 173°; S2-N4-C5-C6 -176°; O1-S2-C11-C12 143°; C15-C16-C17-F18 16°,0.113
5,O1-S2-N4-C5 167°; S2-N4-C5-C6 48°; O1-S2-C11-C12 -49°; C15-C16-C17-F18 3°,0.129